# Calculated reaction energies (gas phase, 298.15 K, ±0.7 kcal/mol)

reaction: type; ΔH (kcal/mol); ΔG (kcal/mol)
CC#CC(C=O)C=CC1CO1 + BrBr ⇌ CC#CC(C=O)C(Br)C(Br)C1CO1: addition of bromine to the C=C bond; -26.9; -14.8